**Calculated geometry and vibrations of O[C@@H](CCF)[C@@H](O)c1ccncc1, C9H12FNO2 (isolated molecules, Å, at the energy minimum)**

Harmonic vibrations (cm^-1): 41, 72, 75, 94, 133, 207, 221, 258, 288, 321, 346, 356, 385, 419, 461, 507, 568, 608, 656, 676, 761, 814, 844, 870, 898, 918, 967, 988, 1006, 1009, 1013, 1068, 1077, 1090, 1109, 1122, 1144, 1223, 1229, 1242, 1247, 1263, 1295, 1307, 1333, 1361, 1396, 1398, 1417, 1438, 1445, 1447, 1467, 1519, 1530, 1611, 1648, 2993, 3056, 3078, 3079, 3106, 3143, 3173, 3175, 3205, 3206, 3808, 3848
Zero-point energy: 5.584 eV
Entropy at 298.15 K (vibrations below 60 cm^-1 counted as 60): 460.3 J/(mol K)
Rotational constants (GHz): 1.238, 0.566, 0.452

25
O[C@@H](CCF)[C@@H](O)c1ccncc1
C 0.25 0.02 1.08
C -0.93 -0.56 1.53
C -1.59 0.01 2.61
C -0.67 0.33 -1.86
C -0.03 1.65 2.81
C 0.77 0.29 -1.37
N -1.16 1.10 3.26
O 1.57 -0.21 -2.42
C 1.00 -0.54 -0.10
H -1.33 0.69 -1.07
H -0.48 -1.41 -3.11
H 1.63 1.63 1.44
H 2.64 -1.08 0.80
O 2.41 -0.47 0.09
H -2.51 -0.43 2.99
C 0.71 1.15 1.74
H -2.15 -0.83 -2.89
F -1.38 -1.90 -1.38
H 2.44 -0.36 -2.05
H 0.31 2.53 3.34
H -0.71 1.06 -2.67
H -1.33 -1.44 1.05
C -1.19 -0.97 -2.41
H 0.69 -1.57 -0.29
H 1.07 1.32 -1.12